Calculated isomers (isolated molecules, 298.15 K)

C11H12O (±2 kJ/mol)

| isomer | enthalpy above the lowest of these (kJ/mol) |
| --- | --- |
| C#C[C@@H](CCO)c1ccccc1 | 3.5 |
| C#CC/C(=C\C=C)C(=O)CC=C | 155.4 |
| C#CCC(=O)/C(=C/C=C)C(=C)C | 147.5 |
| C=C/C=C(\C#CC)C(=O)C1CC1 | 133.4 |
| C#C/C(=C\C=C)C(=O)C1CCC1 | 153.6 |
| C#CC[C@@H](CO)c1ccccc1 | 0.0 |
| C=C/C=C(\C#CC)C(=O)C(=C)C | 112.7 |
| CC#C[C@@H](OC)c1ccccc1 | 34.8 |

C14H19FN2O3S (±1.3 kJ/mol)

| isomer | enthalpy above the lowest of these (kJ/mol) |
| --- | --- |
| C#COC(=O)[C@@]1(C(C)(C)C)C[C@H](F)[C@@](O)(CN)[C@@H](C#N)S1 | 0.0 |
| C#COC(=O)[C@@]1(C(C)(C)C)C[C@@H](F)[C@](O)(CN)[C@H](C#N)S1 | 6.4 |
| C#COC(=O)[C@@]1(C(C)(C)C)C[C@@H](F)[C@@](O)(CN)[C@@H](C#N)S1 | 10.4 |

C8H16O (±0.8 kJ/mol)

| isomer | enthalpy above the lowest of these (kJ/mol) |
| --- | --- |
| C[C@@H]1CCCC[C@H](O)C1 | 1.7 |
| C[C@@H]1CCCC[C@@H](O)C1 | 0.0 |

C10H19N3O3 (±1.1 kJ/mol)

| isomer | enthalpy above the lowest of these (kJ/mol) |
| --- | --- |
| C[C@@H]1C[C@@H](CN)N1[C@H](N)CC(=O)CC(=O)O | 19.9 |
| C[C@@H]1C[C@H](CN)N1[C@H](N)CC(=O)CC(=O)O | 5.9 |
| C[C@@H]1C[C@H](CN)N1[C@@H](N)CC(=O)CC(=O)O | 0.0 |
| C[C@@H]1C[C@@H](CN)N1[C@@H](N)CC(=O)CC(=O)O | 4.3 |